**Bond dissociation enthalpy by substituent (computed, isolated molecules, 298.15 K, ±2 kJ/mol)**

substituent: molecule, product, bond dissociation enthalpy (kJ/mol)
cyclopropyl: CC(=O)CC(=O)CC1CC1, CC(=O)C[C]=O + [CH2]C1CC1, 343
2-thienyl: CC(=O)CC(=O)Cc1cccs1, CC(=O)C[C]=O + [CH2]c1cccs1, 296
methylsulfonyl: CC(=O)CC(=O)CS(C)(=O)=O, CC(=O)C[C]=O + [CH2]S(C)(=O)=O, 365
amino: CC(=O)CC(=O)CN, CC(=O)C[C]=O + [CH2]N, 328
dimethylphosphino: CC(=O)CC(=O)CP(C)C, CC(=O)C[C]=O + [CH2]P(C)C, 337
cyano: CC(=O)CC(=O)CC#N, CC(=O)C[C]=O + [CH2]C#N, 321
methylthio: CSCC(=O)CC(C)=O, [CH2]SC + CC(=O)C[C]=O, 325
chloro: CC(=O)CC(=O)CCl, CC(=O)C[C]=O + [CH2]Cl, 340
fluoro: CC(=O)CC(=O)CF, CC(=O)C[C]=O + [CH2]F, 353
nitro: CC(=O)CC(=O)C[N+](=O)[O-], CC(=O)C[C]=O + [CH2][N+](=O)[O-], 341
phenyl: CC(=O)CC(=O)Cc1ccccc1, CC(=O)C[C]=O + [CH2]c1ccccc1, 305
ethynyl: C#CCC(=O)CC(C)=O, C#C[CH2] + CC(=O)C[C]=O, 305
ethyl: CCCC(=O)CC(C)=O, [CH2]CC + CC(=O)C[C]=O, 356
H: acetylacetone (CC(=O)CC(C)=O), [CH3] + CC(=O)C[C]=O, 358
carboxy: CC(=O)CC(=O)CC(=O)O, CC(=O)C[C]=O + [CH2]C(=O)O, 336
dimethylamino: CC(=O)CC(=O)CN(C)C, CC(=O)C[C]=O + [CH2]N(C)C, 323

methylthio: CSc1cccc(C(=O)NCN)c1, CSc1cccc(C([NH])=O)c1 + [CH2]N, 381
phenyl: NCNC(=O)c1cccc(-c2ccccc2)c1, [CH2]N + [NH]C(=O)c1cccc(-c2ccccc2)c1, 381
carbamoyl: NCNC(=O)c1cccc(C(N)=O)c1, [CH2]N + [NH]C(=O)c1cccc(C(N)=O)c1, 383
fluoro: NCNC(=O)c1cccc(F)c1, [CH2]N + [NH]C(=O)c1cccc(F)c1, 381
aminomethyl: NCNC(=O)c1cccc(CN)c1, [CH2]N + [NH]C(=O)c1cccc(CN)c1, 380
isopropyl: CC(C)c1cccc(C(=O)NCN)c1, CC(C)c1cccc(C([NH])=O)c1 + [CH2]N, 381
methylsulfonyl: CS(=O)(=O)c1cccc(C(=O)NCN)c1, CS(=O)(=O)c1cccc(C([NH])=O)c1 + [CH2]N, 385
methyl: Cc1cccc(C(=O)NCN)c1, Cc1cccc(C([NH])=O)c1 + [CH2]N, 381
formyl: NCNC(=O)c1cccc(C=O)c1, [CH2]N + [NH]C(=O)c1cccc(C=O)c1, 383
hydroxymethyl: NCNC(=O)c1cccc(CO)c1, [CH2]N + [NH]C(=O)c1cccc(CO)c1, 381
H: NCNC(=O)c1ccccc1, [CH2]N + [NH]C(=O)c1ccccc1, 381
chloro: NCNC(=O)c1cccc(Cl)c1, [CH2]N + [NH]C(=O)c1cccc(Cl)c1, 382
cyclopropyl: NCNC(=O)c1cccc(C2CC2)c1, [CH2]N + [NH]C(=O)c1cccc(C2CC2)c1, 380
amino: NCNC(=O)c1cccc(N)c1, [CH2]N + [NH]C(=O)c1cccc(N)c1, 381
cyano: N#Cc1cccc(C(=O)NCN)c1, N#Cc1cccc(C([NH])=O)c1 + [CH2]N, 383
acetyl: CC(=O)c1cccc(C(=O)NCN)c1, CC(=O)c1cccc(C([NH])=O)c1 + [CH2]N, 383
vinyl: C=Cc1cccc(C(=O)NCN)c1, C=Cc1cccc(C([NH])=O)c1 + [CH2]N, 381
benzyl: NCNC(=O)c1cccc(Cc2ccccc2)c1, [CH2]N + [NH]C(=O)c1cccc(Cc2ccccc2)c1, 380
methoxycarbonyl: COC(=O)c1cccc(C(=O)NCN)c1, COC(=O)c1cccc(C([NH])=O)c1 + [CH2]N, 383
ethynyl: C#Cc1cccc(C(=O)NCN)c1, C#Cc1cccc(C([NH])=O)c1 + [CH2]N, 382
methoxy: COc1cccc(C(=O)NCN)c1, COc1cccc(C([NH])=O)c1 + [CH2]N, 381
ethyl: CCc1cccc(C(=O)NCN)c1, CCc1cccc(C([NH])=O)c1 + [CH2]N, 380
dimethylamino: CN(C)c1cccc(C(=O)NCN)c1, CN(C)c1cccc(C([NH])=O)c1 + [CH2]N, 380
acetoxy: CC(=O)Oc1cccc(C(=O)NCN)c1, CC(=O)Oc1cccc(C([NH])=O)c1 + [CH2]N, 384
carboxy: NCNC(=O)c1cccc(C(=O)O)c1, [CH2]N + [NH]C(=O)c1cccc(C(=O)O)c1, 384
tert-butyl: CC(C)(C)c1cccc(C(=O)NCN)c1, CC(C)(C)c1cccc(C([NH])=O)c1 + [CH2]N, 380
mercapto: NCNC(=O)c1cccc(S)c1, [CH2]N + [NH]C(=O)c1cccc(S)c1, 382
hydroxy: NCNC(=O)c1cccc(O)c1, [CH2]N + [NH]C(=O)c1cccc(O)c1, 382
nitro: NCNC(=O)c1cccc([N+](=O)[O-])c1, [CH2]N + [NH]C(=O)c1cccc([N+](=O)[O-])c1, 385
acetamido: CC(=O)Nc1cccc(C(=O)NCN)c1, CC(=O)Nc1cccc(C([NH])=O)c1 + [CH2]N, 383
trifluoromethyl: NCNC(=O)c1cccc(C(F)(F)F)c1, [CH2]N + [NH]C(=O)c1cccc(C(F)(F)F)c1, 383
bromo: NCNC(=O)c1cccc(Br)c1, [CH2]N + [NH]C(=O)c1cccc(Br)c1, 382

aminomethyl: CS(=O)(=O)c1ccc2c(CN)c[nH]c2c1, CS(=O)(=O)c1c[c]c2c(CN)c[nH]c2c1 + [H], 474
cyano: CS(=O)(=O)c1ccc2c(C#N)c[nH]c2c1, CS(=O)(=O)c1c[c]c2c(C#N)c[nH]c2c1 + [H], 481
amino: CS(=O)(=O)c1ccc2c(N)c[nH]c2c1, CS(=O)(=O)c1c[c]c2c(N)c[nH]c2c1 + [H], 474
methoxy: COc1c[nH]c2cc(S(C)(=O)=O)ccc12, COc1c[nH]c2cc(S(C)(=O)=O)c[c]c12 + [H], 479
methoxycarbonyl: COC(=O)c1c[nH]c2cc(S(C)(=O)=O)ccc12, COC(=O)c1c[nH]c2cc(S(C)(=O)=O)c[c]c12 + [H], 481
vinyl: C=Cc1c[nH]c2cc(S(C)(=O)=O)ccc12, C=Cc1c[nH]c2cc(S(C)(=O)=O)c[c]c12 + [H], 469
chloro: CS(=O)(=O)c1ccc2c(Cl)c[nH]c2c1, CS(=O)(=O)c1c[c]c2c(Cl)c[nH]c2c1 + [H], 480
hydroxy: CS(=O)(=O)c1ccc2c(O)c[nH]c2c1, CS(=O)(=O)c1c[c]c2c(O)c[nH]c2c1 + [H], 473
H: CS(=O)(=O)c1ccc2cc[nH]c2c1, CS(=O)(=O)c1c[c]c2cc[nH]c2c1 + [H], 475
trifluoromethyl: CS(=O)(=O)c1ccc2c(C(F)(F)F)c[nH]c2c1, CS(=O)(=O)c1c[c]c2c(C(F)(F)F)c[nH]c2c1 + [H], 480
ethynyl: C#Cc1c[nH]c2cc(S(C)(=O)=O)ccc12, C#Cc1c[nH]c2cc(S(C)(=O)=O)c[c]c12 + [H], 479
acetamido: CC(=O)Nc1c[nH]c2cc(S(C)(=O)=O)ccc12, CC(=O)Nc1c[nH]c2cc(S(C)(=O)=O)c[c]c12 + [H], 472
cyclopropyl: CS(=O)(=O)c1ccc2c(C3CC3)c[nH]c2c1, CS(=O)(=O)c1c[c]c2c(C3CC3)c[nH]c2c1 + [H], 473
carbamoyl: CS(=O)(=O)c1ccc2c(C(N)=O)c[nH]c2c1, CS(=O)(=O)c1c[c]c2c(C(N)=O)c[nH]c2c1 + [H], 467
hydroxymethyl: CS(=O)(=O)c1ccc2c(CO)c[nH]c2c1, CS(=O)(=O)c1c[c]c2c(CO)c[nH]c2c1 + [H], 478
ethyl: CCc1c[nH]c2cc(S(C)(=O)=O)ccc12, CCc1c[nH]c2cc(S(C)(=O)=O)c[c]c12 + [H], 474
dimethylamino: CN(C)c1c[nH]c2cc(S(C)(=O)=O)ccc12, CN(C)c1c[nH]c2cc(S(C)(=O)=O)c[c]c12 + [H], 472
carboxy: CS(=O)(=O)c1ccc2c(C(=O)O)c[nH]c2c1, CS(=O)(=O)c1c[c]c2c(C(=O)O)c[nH]c2c1 + [H], 482
acetyl: CC(=O)c1c[nH]c2cc(S(C)(=O)=O)ccc12, CC(=O)c1c[nH]c2cc(S(C)(=O)=O)c[c]c12 + [H], 476
mercapto: CS(=O)(=O)c1ccc2c(S)c[nH]c2c1, CS(=O)(=O)c1c[c]c2c(S)c[nH]c2c1 + [H], 479
formyl: CS(=O)(=O)c1ccc2c(C=O)c[nH]c2c1, CS(=O)(=O)c1c[c]c2c(C=O)c[nH]c2c1 + [H], 482
methylsulfonyl: CS(=O)(=O)c1ccc2c(S(C)(=O)=O)c[nH]c2c1, CS(=O)(=O)c1c[c]c2c(S(C)(=O)=O)c[nH]c2c1 + [H], 481
methyl: Cc1c[nH]c2cc(S(C)(=O)=O)ccc12, Cc1c[nH]c2cc(S(C)(=O)=O)c[c]c12 + [H], 475
nitro: CS(=O)(=O)c1ccc2c([N+](=O)[O-])c[nH]c2c1, CS(=O)(=O)c1c[c]c2c([N+](=O)[O-])c[nH]c2c1 + [H], 483
acetoxy: CC(=O)Oc1c[nH]c2cc(S(C)(=O)=O)ccc12, CC(=O)Oc1c[nH]c2cc(S(C)(=O)=O)c[c]c12 + [H], 478
fluoro: CS(=O)(=O)c1ccc2c(F)c[nH]c2c1, CS(=O)(=O)c1c[c]c2c(F)c[nH]c2c1 + [H], 479
methylthio: CSc1c[nH]c2cc(S(C)(=O)=O)ccc12, CSc1c[nH]c2cc(S(C)(=O)=O)c[c]c12 + [H], 478
isopropyl: CC(C)c1c[nH]c2cc(S(C)(=O)=O)ccc12, CC(C)c1c[nH]c2cc(S(C)(=O)=O)c[c]c12 + [H], 474
bromo: CS(=O)(=O)c1ccc2c(Br)c[nH]c2c1, CS(=O)(=O)c1c[c]c2c(Br)c[nH]c2c1 + [H], 480
tert-butyl: CC(C)(C)c1c[nH]c2cc(S(C)(=O)=O)ccc12, CC(C)(C)c1c[nH]c2cc(S(C)(=O)=O)c[c]c12 + [H], 470